Calculated isomers (gas phase, 298.15 K, machine-learned potential, ±0.5 kcal/mol)

**C3H2F3N3O**

{"isomer": "FC(F)(F)Oc1nc[nH]n1", "delta_h_relative_to_the_lowest_isomer_listed_kcal_per_mol": 0.0}
{"isomer": "[N-]=[N+]=NC(=O)CC(F)(F)F", "delta_h_relative_to_the_lowest_isomer_listed_kcal_per_mol": 20.8}
{"isomer": "FC(F)(F)Nc1cnon1", "delta_h_relative_to_the_lowest_isomer_listed_kcal_per_mol": 42.5}
{"isomer": "FC(F)(F)On1ccnn1", "delta_h_relative_to_the_lowest_isomer_listed_kcal_per_mol": 58.7}

**C8H9F3OSi**

{"isomer": "CO[SiH2]c1ccc(C(F)(F)F)cc1", "delta_h_relative_to_the_lowest_isomer_listed_kcal_per_mol": 0.0}
{"isomer": "FC(F)(F)OC[SiH2]c1ccccc1", "delta_h_relative_to_the_lowest_isomer_listed_kcal_per_mol": 23.1}
{"isomer": "OC[SiH2]c1ccc(C(F)(F)F)cc1", "delta_h_relative_to_the_lowest_isomer_listed_kcal_per_mol": 26.1}